**Bond lengths and angles (computed, isolated molecules, atoms numbered as in the SMILES, hydrogens last)**

CC[C@@H](C(C)=O)c1nonc1C[C@H](OC#N)P(C)C:

bond,length (Å)
C1-C2,1.521
C2-C3,1.533
C3-C4,1.535
C4-C5,1.503
C4=O6,1.212
C3-C7,1.498
C7:N8,1.304
N8:O9,1.366
O9:N10,1.367
N10:C11,1.303
C11-C12,1.491
C12-C13,1.526
C13-O14,1.479
O14-C15,1.290
C15#N16,1.162
C13-P17,1.849
P17-C18,1.830
P17-C19,1.833
C11:C7,1.429

angle,value (degrees)
C1-C2-C3,111.9
C2-C3-C4,111.5
C2-C3-C7,112.1
C4-C3-C7,109.5
C3-C4-C5,117.6
C3-C4-O6,120.2
C5-C4-O6,122.2
C3-C7-N8,122.5
C3-C7-C11,129.2
N8-C7-C11,108.3
C7-N8-O9,106.2
N8-O9-N10,110.9
O9-N10-C11,106.1
N10-C11-C12,121.2

CC(=O)N/C(O)=C/C(=O)C[N+](=O)[O-]:

bond,length (Å)
C1-C2,1.505
C2=O3,1.208
C2-N4,1.388
N4-C5,1.374
C5-O6,1.319
C5=C7,1.369
C7-C8,1.428
C8=O9,1.237
C8-C10,1.519
C10-N11,1.483
N11=O12,1.219
N11-O13,1.220

angle,value (degrees)
C1-C2-O3,123.9
C1-C2-N4,113.2
O3-C2-N4,122.9
C2-N4-C5,128.0
N4-C5-O6,110.8
N4-C5-C7,126.3
O6-C5-C7,122.9
C5-C7-C8,117.9
C7-C8-O9,124.7
C7-C8-C10,115.6
O9-C8-C10,119.7
C8-C10-N11,109.7
C10-N11-O12,117.0
C10-N11-O13,117.0

CC(C)(C)c1cc(C(F)F)cnc1Cl:

bond,length (Å)
C1-C2,1.531
C2-C3,1.535
C2-C4,1.534
C2-C5,1.531
C5:C6,1.394
C6:C7,1.390
C7-C8,1.499
C8-F9,1.359
C8-F10,1.357
C7:C11,1.383
C11:N12,1.333
N12:C13,1.320
C13-Cl14,1.740
C13:C5,1.411

angle,value (degrees)
C1-C2-C3,106.8
C1-C2-C4,106.9
C1-C2-C5,111.1
C3-C2-C4,110.9
C3-C2-C5,110.6
C4-C2-C5,110.6
C2-C5-C6,120.7
C2-C5-C13,125.5
C6-C5-C13,113.9
C5-C6-C7,121.7
C6-C7-C8,120.7
C6-C7-C11,118.3
C8-C7-C11,120.9
C7-C8-F9,110.3

CC(=O)[C@@]1([N+](=O)[O-])CCCC[C@H]1C:

bond,length (Å)
C1-C2,1.504
C2=O3,1.207
C2-C4,1.544
C4-N5,1.530
N5=O6,1.222
N5-O7,1.220
C4-C8,1.523
C8-C9,1.523
C9-C10,1.524
C10-C11,1.525
C11-C12,1.534
C12-C13,1.529
C12-C4,1.541

angle,value (degrees)
C1-C2-O3,122.6
C1-C2-C4,117.9
O3-C2-C4,119.5
C2-C4-N5,104.7
C2-C4-C8,110.9
C2-C4-C12,110.4
N5-C4-C8,108.3
N5-C4-C12,109.7
C8-C4-C12,112.6
C4-N5-O6,116.2
C4-N5-O7,119.2
O6-N5-O7,124.4
C4-C8-C9,112.0
C8-C9-C10,110.9